## Computed conformers (gas phase, atoms numbered as in the SMILES, hydrogens last, from a machine-learned potential, ±0.1 kcal/mol)

### COC(=O)CC[C@@H](Cl)B(O)O

conformer: shape | relative energy (kcal/mol)
1: C1-O2-C3-O4 0°; O2-C3-C5-C6 -173°; C3-C5-C6-C7 -180°; C5-C6-C7-Cl8 64°; C6-C7-B9-O10 59° | 0.00
2: C1-O2-C3-O4 -1°; O2-C3-C5-C6 -77°; C3-C5-C6-C7 -178°; C5-C6-C7-Cl8 -66°; C6-C7-B9-O10 55° | 0.89
3: C1-O2-C3-O4 1°; O2-C3-C5-C6 98°; C3-C5-C6-C7 -60°; C5-C6-C7-Cl8 177°; C6-C7-B9-O10 77° | 1.22

### N#CC(=C=O)CCN

1: C2-C3-C6-C7 68°; C3-C6-C7-N8 63°; C6-C7-N8-H13 -74° | 0.00
2: C2-C3-C6-C7 65°; C3-C6-C7-N8 -177°; C6-C7-N8-H13 71° | 1.04
3: C2-C3-C6-C7 -75°; C3-C6-C7-N8 61°; C6-C7-N8-H13 -63° | 1.25
4: C2-C3-C6-C7 65°; C3-C6-C7-N8 -176°; C6-C7-N8-H13 61° | 1.32
5: C2-C3-C6-C7 82°; C3-C6-C7-N8 -57°; C6-C7-N8-H13 173° | 2.22

### C[C@@H]1CCN[C@H](B(O)O)O1

1: N5-C6-B7-O8 36°; C6-B7-O8-H21 -3°; C6-B7-O9-H22 4°; C1 on C2 equatorial; B7 on C6 equatorial; hydrogen bond O9-H···O10 2.22 Å | 0.00
2: N5-C6-B7-O8 55°; C6-B7-O8-H21 -179°; C6-B7-O9-H22 2°; C1 on C2 equatorial; B7 on C6 equatorial; hydrogen bond O9-H···O10 2.14 Å | 1.97
3: N5-C6-B7-O8 -27°; C6-B7-O8-H21 0°; C6-B7-O9-H22 177°; C1 on C2 equatorial; B7 on C6 equatorial; hydrogen bond O8-H···N5 2.28 Å | 4.53
4: N5-C6-B7-O8 -42°; C6-B7-O8-H21 -179°; C6-B7-O9-H22 178°; C1 on C2 equatorial; B7 on C6 equatorial | 6.63

### CN(C)c1c[nH]c2cc(C(C)(C)C)ccc12

1: C1-N2-C4-C5 119°; C8-C9-C10-C11 -1° | 0.00
2: C1-N2-C4-C5 119°; C8-C9-C10-C11 62° | 0.62
3: C1-N2-C4-C5 116°; C8-C9-C10-C11 119° | 1.94

### C=CN1C[C@@H](OC(C)=O)CC1=O

1: C1-C2-N3-C4 0°; C4-C5-O6-C7 -77°; C5-O6-C7-C8 -180° | 0.00
2: C1-C2-N3-C4 -1°; C4-C5-O6-C7 -167°; C5-O6-C7-C8 -179° | 0.41
3: C1-C2-N3-C4 -1°; C4-C5-O6-C7 -71°; C5-O6-C7-C8 -178° | 0.75
4: C1-C2-N3-C4 0°; C4-C5-O6-C7 -168°; C5-O6-C7-C8 -180° | 1.15

### CC(C)(C)[C@@H]1C=CCC[C@@H]1OC(F)(F)F

1: C1-C2-C5-C6 -71°; C9-C10-O11-C12 82°; C10-O11-C12-F13 53° | 0.00
2: C1-C2-C5-C6 -43°; C9-C10-O11-C12 127°; C10-O11-C12-F13 178° | 2.16
3: C1-C2-C5-C6 80°; C9-C10-O11-C12 68°; C10-O11-C12-F13 -82° | 3.70
4: C1-C2-C5-C6 179°; C9-C10-O11-C12 95°; C10-O11-C12-F13 -56° | 4.87